**Conformers (computed, gas phase, atoms numbered as in the SMILES, hydrogens last, machine-learned potential, ±0.004 eV)**

CCC[C@H](C=O)Cc1ccccc1:

| conformer | shape | energy above the lowest (eV) |
| --- | --- | --- |
| 1 | C1-C2-C3-C4 -176°; C2-C3-C4-C5 65°; C3-C4-C5-O6 -128°; C3-C4-C7-C8 -60°; C4-C7-C8-C9 108° | 0.000 |
| 2 | C1-C2-C3-C4 179°; C2-C3-C4-C5 -70°; C3-C4-C5-O6 -12°; C3-C4-C7-C8 -67°; C4-C7-C8-C9 -73° | 0.005 |
| 3 | C1-C2-C3-C4 -178°; C2-C3-C4-C5 69°; C3-C4-C5-O6 -113°; C3-C4-C7-C8 -160°; C4-C7-C8-C9 85° | 0.021 |
| 4 | C1-C2-C3-C4 -179°; C2-C3-C4-C5 -68°; C3-C4-C5-O6 -18°; C3-C4-C7-C8 -177°; C4-C7-C8-C9 -102° | 0.028 |
| 5 | C1-C2-C3-C4 177°; C2-C3-C4-C5 -168°; C3-C4-C5-O6 3°; C3-C4-C7-C8 58°; C4-C7-C8-C9 -96° | 0.036 |

CCC[C@H](C=O)[S@](C)=O:

| conformer | shape | energy above the lowest (eV) |
| --- | --- | --- |
| 1 | C1-C2-C3-C4 180°; C2-C3-C4-C5 -65°; C3-C4-C5-O6 140°; C3-C4-S7-C8 -180° | 0.000 |
| 2 | C1-C2-C3-C4 -61°; C2-C3-C4-C5 -60°; C3-C4-C5-O6 135°; C3-C4-S7-C8 179° | 0.012 |
| 3 | C1-C2-C3-C4 179°; C2-C3-C4-C5 -170°; C3-C4-C5-O6 139°; C3-C4-S7-C8 180° | 0.018 |
| 4 | C1-C2-C3-C4 59°; C2-C3-C4-C5 180°; C3-C4-C5-O6 132°; C3-C4-S7-C8 172° | 0.035 |
| 5 | C1-C2-C3-C4 -64°; C2-C3-C4-C5 -74°; C3-C4-C5-O6 -19°; C3-C4-S7-C8 56° | 0.053 |

CCC[C@H](C=O)[S@@](C)=O:

| conformer | shape | energy above the lowest (eV) |
| --- | --- | --- |
| 1 | C1-C2-C3-C4 -64°; C2-C3-C4-C5 -74°; C3-C4-C5-O6 -11°; C3-C4-S7-C8 68° | 0.000 |
| 2 | C1-C2-C3-C4 -179°; C2-C3-C4-C5 60°; C3-C4-C5-O6 -139°; C3-C4-S7-C8 -161° | 0.007 |
| 3 | C1-C2-C3-C4 178°; C2-C3-C4-C5 -173°; C3-C4-C5-O6 -6°; C3-C4-S7-C8 71° | 0.018 |
| 4 | C1-C2-C3-C4 58°; C2-C3-C4-C5 177°; C3-C4-C5-O6 -2°; C3-C4-S7-C8 68° | 0.026 |
| 5 | C1-C2-C3-C4 -177°; C2-C3-C4-C5 -71°; C3-C4-C5-O6 -118°; C3-C4-S7-C8 -169° | 0.055 |

CN(C)[C@H](C=O)CC(F)(F)F:

| conformer | shape | energy above the lowest (eV) |
| --- | --- | --- |
| 1 | C1-N2-C4-C5 -160°; N2-C4-C5-O6 -121°; N2-C4-C7-C8 -145°; C4-C7-C8-F9 -54° | 0.000 |
| 2 | C1-N2-C4-C5 -148°; N2-C4-C5-O6 -140°; N2-C4-C7-C8 -69°; C4-C7-C8-F9 -165° | 0.027 |
| 3 | C1-N2-C4-C5 59°; N2-C4-C5-O6 -91°; N2-C4-C7-C8 -152°; C4-C7-C8-F9 65° | 0.078 |
| 4 | C1-N2-C4-C5 -62°; N2-C4-C5-O6 158°; N2-C4-C7-C8 58°; C4-C7-C8-F9 -71° | 0.092 |

CN(C)[C@H](C=O)CS:

| conformer | shape | energy above the lowest (eV) |
| --- | --- | --- |
| 1 | C1-N2-C4-C5 -159°; N2-C4-C5-O6 -126°; N2-C4-C7-S8 -164°; C4-C7-S8-H19 -71° | 0.000 |
| 2 | C1-N2-C4-C5 -67°; N2-C4-C5-O6 -1°; N2-C4-C7-S8 -57°; C4-C7-S8-H19 37° | 0.057 |
| 3 | C1-N2-C4-C5 -77°; N2-C4-C5-O6 -115°; N2-C4-C7-S8 -166°; C4-C7-S8-H19 -73° | 0.084 |
| 4 | C1-N2-C4-C5 67°; N2-C4-C5-O6 -156°; N2-C4-C7-S8 73°; C4-C7-S8-H19 72° | 0.095 |
| 5 | C1-N2-C4-C5 -159°; N2-C4-C5-O6 -114°; N2-C4-C7-S8 -156°; C4-C7-S8-H19 -157° | 0.114 |

CN(C)[C@H](C=O)Cc1ccc([N+](=O)[O-])cc1:

| conformer | shape | energy above the lowest (eV) |
| --- | --- | --- |
| 1 | C1-N2-C4-C5 74°; N2-C4-C5-O6 -121°; N2-C4-C7-C8 -160°; C4-C7-C8-C9 -97°; C10-C11-N12-O13 -1° | 0.000 |
| 2 | C1-N2-C4-C5 -154°; N2-C4-C5-O6 -143°; N2-C4-C7-C8 -65°; C4-C7-C8-C9 -64°; C10-C11-N12-O13 1° | 0.039 |
| 3 | C1-N2-C4-C5 -180°; N2-C4-C5-O6 151°; N2-C4-C7-C8 67°; C4-C7-C8-C9 -73°; C10-C11-N12-O13 180° | 0.079 |
| 4 | C1-N2-C4-C5 -166°; N2-C4-C5-O6 -151°; N2-C4-C7-C8 54°; C4-C7-C8-C9 -108°; C10-C11-N12-O13 180° | 0.083 |
| 5 | C1-N2-C4-C5 172°; N2-C4-C5-O6 133°; N2-C4-C7-C8 176°; C4-C7-C8-C9 -106°; C10-C11-N12-O13 179° | 0.085 |